Calculated positions (Å) and forces (eV/Å, ±0.009), a distorted molecule. Atoms in the order of the SMILES, hydrogens last

## COc1ccc([SiH2]CCC#N)cc1

Energy above the relaxed shape: 1.709 eV

| atom | x (Å) | y (Å) | z (Å) | Fx (eV/Å) | Fy (eV/Å) | Fz (eV/Å) |
| --- | --- | --- | --- | --- | --- | --- |
| C1 | 1.339 | -3.696 | 2.026 | 0.435 | 3.074 | 0.027 |
| O2 | 1.605 | -2.264 | 2.351 | 1.243 | -2.850 | 1.175 |
| C3 | 0.876 | -1.356 | 1.748 | -2.348 | -2.820 | -2.535 |
| C4 | -0.136 | -1.670 | 0.839 | -2.156 | 0.817 | -2.447 |
| C5 | -0.859 | -0.584 | 0.118 | 4.832 | -0.337 | 5.466 |
| C6 | -0.550 | 0.717 | 0.530 | -0.404 | 0.858 | -1.122 |
| Si7 | -1.470 | 2.144 | -0.336 | 0.305 | -1.861 | 0.015 |
| C8 | -0.549 | 2.682 | -1.843 | 3.339 | 1.388 | -1.411 |
| C9 | 0.198 | 1.483 | -2.668 | -4.823 | 2.795 | -1.476 |
| C10 | -0.976 | 0.680 | -3.118 | 3.399 | 0.867 | 0.713 |
| N11 | -1.747 | -0.063 | -3.495 | -2.171 | -1.469 | -0.794 |
| C12 | 0.513 | 0.957 | 1.437 | -2.567 | 0.652 | -2.309 |
| C13 | 1.165 | -0.077 | 1.951 | 3.838 | 2.507 | 3.522 |
| H14 | 1.449 | -3.792 | 0.983 | 0.426 | -0.390 | -1.223 |
| H15 | 2.003 | -4.294 | 2.582 | 0.850 | -0.359 | 0.613 |
| H16 | 0.346 | -3.894 | 2.259 | -1.738 | -0.508 | 0.640 |
| H17 | -0.453 | -2.693 | 0.538 | 0.566 | 0.826 | 0.581 |
| H18 | -1.647 | -0.744 | -0.463 | -2.963 | -1.062 | -2.584 |
| H19 | -2.754 | 1.560 | -0.718 | -0.339 | 0.084 | -0.089 |
| H20 | -1.623 | 3.274 | 0.503 | -0.181 | 0.996 | 0.791 |
| H21 | -1.103 | 3.372 | -2.550 | 0.406 | -1.012 | 0.736 |
| H22 | 0.368 | 3.327 | -1.515 | -1.615 | -0.805 | -0.199 |
| H23 | 0.687 | 1.851 | -3.571 | 0.131 | 0.069 | 0.332 |
| H24 | 0.810 | 0.967 | -2.047 | 1.746 | -1.686 | 1.699 |
| H25 | 0.727 | 1.976 | 1.614 | 0.575 | 0.712 | 0.596 |
| H26 | 2.002 | 0.162 | 2.662 | -0.786 | -0.487 | -0.717 |